## Computed conformers (isolated molecules, atoms numbered as in the SMILES, hydrogens last, ±0.4 kJ/mol)

### NC(=O)CC(=O)Nc1cncs1

conformer	shape	ΔE (kJ/mol)
1	H13-N1-C2-O3 0°; N1-C2-C4-C5 138°; C2-C4-C5-O6 -151°; C4-C5-N7-C8 179°; C5-N7-C8-C9 177°; hydrogen bond N7-H···O3 1.89 Å	0.00
2	H13-N1-C2-O3 -6°; N1-C2-C4-C5 -42°; C2-C4-C5-O6 56°; C4-C5-N7-C8 -179°; C5-N7-C8-C9 180°; hydrogen bond N1-H···O6 2.05 Å	6.36
3	H13-N1-C2-O3 -178°; N1-C2-C4-C5 -135°; C2-C4-C5-O6 149°; C4-C5-N7-C8 -178°; C5-N7-C8-C9 4°; hydrogen bond N7-H···O3 1.89 Å	6.78

19
NC(=O)CC(=O)Nc1cncs1 conformer 1, 0.00 kJ/mol
N 2.865 1.505 1.835
C 1.837 1.381 0.970
O 0.827 2.064 1.063
C 2.042 0.372 -0.140
C 0.855 -0.522 -0.472
O 1.031 -1.644 -0.912
N -0.366 0.031 -0.294
C -1.564 -0.619 -0.569
C -2.814 -0.110 -0.354
N -3.852 -0.931 -0.711
C -3.389 -2.047 -1.192
S -1.672 -2.198 -1.249
H 2.789 2.180 2.574
H 3.678 0.923 1.778
H 2.881 -0.290 0.055
H 2.274 0.941 -1.043
H -0.390 0.952 0.133
H -3.015 0.863 0.065
H -4.018 -2.852 -1.539

19
NC(=O)CC(=O)Nc1cncs1 conformer 2, 6.36 kJ/mol
N -1.695 2.751 0.933
C -0.851 2.922 -0.107
O -0.288 3.966 -0.367
C -0.682 1.707 -1.018
C -0.572 0.387 -0.295
O -1.417 -0.012 0.493
N 0.536 -0.344 -0.586
C 0.819 -1.600 -0.051
C 1.925 -2.352 -0.330
N 1.990 -3.560 0.312
C 0.943 -3.717 1.067
S -0.198 -2.425 1.066
H -1.795 3.508 1.583
H -2.021 1.826 1.162
H 0.177 1.909 -1.652
H -1.569 1.649 -1.652
H 1.207 0.035 -1.230
H 2.718 -2.057 -1.001
H 0.771 -4.593 1.673

19
NC(=O)CC(=O)Nc1cncs1 conformer 3, 6.78 kJ/mol
N 2.098 -3.054 -0.397
C 1.506 -2.009 0.218
O 2.153 -1.118 0.749
C -0.007 -2.040 0.237
C -0.718 -0.733 -0.100
O -1.802 -0.747 -0.648
N -0.073 0.392 0.305
C -0.564 1.682 0.124
C -1.753 2.118 -0.392
N -1.907 3.486 -0.410
C -0.862 4.077 0.078
S 0.404 3.027 0.604
H 1.568 -3.764 -0.861
H 3.102 -3.089 -0.418
H -0.413 -2.792 -0.435
H -0.303 -2.311 1.253
H 0.855 0.252 0.691
H -2.529 1.476 -0.764
H -0.755 5.147 0.165

### NC[C@@H]1CO[C@@H](CO)C1

conformer	shape	ΔE (kJ/mol)
1	H10-N1-C2-C3 171°; N1-C2-C3-C4 -68°; O5-C6-C7-O8 56°; C6-C7-O8-H20 -55°	0.00
2	H10-N1-C2-C3 -172°; N1-C2-C3-C4 177°; O5-C6-C7-O8 -58°; C6-C7-O8-H20 48°	0.49
3	H10-N1-C2-C3 -178°; N1-C2-C3-C4 63°; O5-C6-C7-O8 56°; C6-C7-O8-H20 -60°	1.02
4	H10-N1-C2-C3 63°; N1-C2-C3-C4 178°; O5-C6-C7-O8 60°; C6-C7-O8-H20 -54°	1.32
5	H10-N1-C2-C3 172°; N1-C2-C3-C4 -179°; O5-C6-C7-O8 56°; C6-C7-O8-H20 -55°	3.28

### NC[C@@H]1CO[C@H](CO)C1

conformer	shape	ΔE (kJ/mol)
1	H10-N1-C2-C3 -67°; N1-C2-C3-C4 -60°; O5-C6-C7-O8 -57°; C6-C7-O8-H20 53°	0.00
2	H10-N1-C2-C3 175°; N1-C2-C3-C4 -178°; O5-C6-C7-O8 -57°; C6-C7-O8-H20 53°	0.44
3	H10-N1-C2-C3 59°; N1-C2-C3-C4 180°; O5-C6-C7-O8 -57°; C6-C7-O8-H20 54°	2.00
4	H10-N1-C2-C3 61°; N1-C2-C3-C4 -64°; O5-C6-C7-O8 -57°; C6-C7-O8-H20 55°	2.50
5	H10-N1-C2-C3 -69°; N1-C2-C3-C4 -178°; O5-C6-C7-O8 58°; C6-C7-O8-H20 -51°	3.13

### CCc1cccc(NC(=O)CN(C)C)c1

conformer	shape	ΔE (kJ/mol)
1	C1-C2-C3-C4 90°; C6-C7-N8-C9 -178°; C7-N8-C9-O10 -1°; N8-C9-C11-N12 -26°; C9-C11-N12-C13 161°; hydrogen bond N8-H···N12 2.14 Å	0.00
2	C1-C2-C3-C4 -87°; C6-C7-N8-C9 -2°; C7-N8-C9-O10 1°; N8-C9-C11-N12 24°; C9-C11-N12-C13 78°; hydrogen bond N8-H···N12 2.14 Å	0.78
3	C1-C2-C3-C4 90°; C6-C7-N8-C9 0°; C7-N8-C9-O10 1°; N8-C9-C11-N12 26°; C9-C11-N12-C13 -161°; hydrogen bond N8-H···N12 2.14 Å	0.82
4	C1-C2-C3-C4 75°; C6-C7-N8-C9 0°; C7-N8-C9-O10 0°; N8-C9-C11-N12 25°; C9-C11-N12-C13 77°; hydrogen bond N8-H···N12 2.14 Å	0.99
5	C1-C2-C3-C4 -39°; C6-C7-N8-C9 -178°; C7-N8-C9-O10 0°; N8-C9-C11-N12 25°; C9-C11-N12-C13 -161°; hydrogen bond N8-H···N12 2.14 Å	3.81

### CC(=O)c1nncc(C[C@@]2(C(=O)OC/C=N/O)CCC[C@H]2CO)n1

conformer	shape	ΔE (kJ/mol)
1	C1-C2-C4-N5 1°; C7-C8-C9-C10 -116°; C8-C9-C10-C11 -59°; C9-C10-C11-O12 124°; C10-C11-O13-C14 171°	0.00
2	C1-C2-C4-N5 0°; C7-C8-C9-C10 -102°; C8-C9-C10-C11 -57°; C9-C10-C11-O12 121°; C10-C11-O13-C14 170°	3.45
3	C1-C2-C4-N5 -9°; C7-C8-C9-C10 163°; C8-C9-C10-C11 63°; C9-C10-C11-O12 40°; C10-C11-O13-C14 176°	7.58
4	C1-C2-C4-N5 0°; C7-C8-C9-C10 99°; C8-C9-C10-C11 -54°; C9-C10-C11-O12 126°; C10-C11-O13-C14 177°	15.09
5	C1-C2-C4-N5 -8°; C7-C8-C9-C10 154°; C8-C9-C10-C11 -48°; C9-C10-C11-O12 151°; C10-C11-O13-C14 180°	16.95

### C=C(CSc1ncncn1)C1CCCCCC1

conformer	shape	ΔE (kJ/mol)
1	C1-C2-C3-S4 102°; C2-C3-S4-C5 166°; C3-S4-C5-N6 -180°; C1-C2-C11-C12 -22°	0.00
2	C1-C2-C3-S4 79°; C2-C3-S4-C5 176°; C3-S4-C5-N6 1°; C1-C2-C11-C12 113°	2.77
3	C1-C2-C3-S4 97°; C2-C3-S4-C5 111°; C3-S4-C5-N6 -177°; C1-C2-C11-C12 121°	2.82
4	C1-C2-C3-S4 -118°; C2-C3-S4-C5 -173°; C3-S4-C5-N6 -180°; C1-C2-C11-C12 -4°	3.21